# Conformers, computed (gas phase, atoms numbered as in the SMILES, hydrogens last, ±0.1 kcal/mol)

## COC(=O)[C@H]1CC[C@H]2CC[C@H](NC(=O)c3ccnc(CN)c3)C[C@@H]21

{"conformer": "1", "shape": "C1-O2-C3-O4 -2°; O2-C3-C5-C6 152°; C10-C11-N12-C13 159°; C11-N12-C13-O14 0°; N12-C13-C15-C16 -23°; C7 on C8 equatorial; N12 on C11 equatorial; C5 on C24 equatorial", "relative_energy_kcal_per_mol": 0.00}
{"conformer": "2", "shape": "C1-O2-C3-O4 -2°; O2-C3-C5-C6 152°; C10-C11-N12-C13 158°; C11-N12-C13-O14 0°; N12-C13-C15-C16 -24°; C7 on C8 equatorial; N12 on C11 equatorial; C5 on C24 equatorial", "relative_energy_kcal_per_mol": 0.05}
{"conformer": "3", "shape": "C1-O2-C3-O4 1°; O2-C3-C5-C6 73°; C10-C11-N12-C13 80°; C11-N12-C13-O14 -3°; N12-C13-C15-C16 -157°; C7 on C8 equatorial; N12 on C11 equatorial; C5 on C24 equatorial", "relative_energy_kcal_per_mol": 0.25}
{"conformer": "4", "shape": "C1-O2-C3-O4 1°; O2-C3-C5-C6 74°; C10-C11-N12-C13 81°; C11-N12-C13-O14 -3°; N12-C13-C15-C16 -154°; C7 on C8 equatorial; N12 on C11 equatorial; C5 on C24 equatorial", "relative_energy_kcal_per_mol": 0.30}
{"conformer": "5", "shape": "C1-O2-C3-O4 1°; O2-C3-C5-C6 -44°; C10-C11-N12-C13 83°; C11-N12-C13-O14 -2°; N12-C13-C15-C16 -154°; C7 on C8 equatorial; N12 on C11 equatorial; C5 on C24 equatorial", "relative_energy_kcal_per_mol": 0.79}

## COC(=O)[C@H]1CC[C@@H]2CC[C@H](NC(=O)c3ccnc(CN)c3)C[C@H]21

{"conformer": "1", "shape": "C1-O2-C3-O4 -2°; O2-C3-C5-C6 149°; C10-C11-N12-C13 156°; C11-N12-C13-O14 2°; N12-C13-C15-C16 -27°; C7 on C8 equatorial; N12 on C11 axial; C5 on C24 equatorial", "relative_energy_kcal_per_mol": 0.00}
{"conformer": "2", "shape": "C1-O2-C3-O4 -2°; O2-C3-C5-C6 149°; C10-C11-N12-C13 157°; C11-N12-C13-O14 1°; N12-C13-C15-C16 155°; C7 on C8 equatorial; N12 on C11 axial; C5 on C24 equatorial", "relative_energy_kcal_per_mol": 0.03}
{"conformer": "3", "shape": "C1-O2-C3-O4 -1°; O2-C3-C5-C6 150°; C10-C11-N12-C13 77°; C11-N12-C13-O14 -3°; N12-C13-C15-C16 20°; C7 on C8 equatorial; N12 on C11 axial; C5 on C24 equatorial", "relative_energy_kcal_per_mol": 0.45}
{"conformer": "4", "shape": "C1-O2-C3-O4 0°; O2-C3-C5-C6 -47°; C10-C11-N12-C13 155°; C11-N12-C13-O14 -1°; N12-C13-C15-C16 22°; C7 on C8 equatorial; N12 on C11 axial; C5 on C24 equatorial", "relative_energy_kcal_per_mol": 1.76}
{"conformer": "5", "shape": "C1-O2-C3-O4 1°; O2-C3-C5-C6 -48°; C10-C11-N12-C13 159°; C11-N12-C13-O14 -1°; N12-C13-C15-C16 23°; C7 on C8 equatorial; N12 on C11 axial; C5 on C24 equatorial", "relative_energy_kcal_per_mol": 1.83}

## COC(=O)[C@H]1CC[C@H]2CCC[C@]23CN[C@H](F)S[C@H]13

{"conformer": "1", "shape": "C1-O2-C3-O4 0°; O2-C3-C5-C6 88°", "relative_energy_kcal_per_mol": 0.00}
{"conformer": "2", "shape": "C1-O2-C3-O4 1°; O2-C3-C5-C6 -83°", "relative_energy_kcal_per_mol": 1.03}
{"conformer": "3", "shape": "C1-O2-C3-O4 0°; O2-C3-C5-C6 91°", "relative_energy_kcal_per_mol": 1.34}
{"conformer": "4", "shape": "C1-O2-C3-O4 0°; O2-C3-C5-C6 85°", "relative_energy_kcal_per_mol": 1.62}
{"conformer": "5", "shape": "C1-O2-C3-O4 -1°; O2-C3-C5-C6 -177°", "relative_energy_kcal_per_mol": 1.85}

## COC(=O)[C@H]1CC[C@H]2CCC[C@]23CN[C@@H](F)S[C@@H]13

{"conformer": "1", "shape": "C1-O2-C3-O4 -4°; O2-C3-C5-C6 163°; C3 on C5 axial; C9 on C8 equatorial; C11 on C12 axial; C13 on C12 equatorial; S17 on C18 equatorial; C11 on C12 axial; C8 on C12 equatorial; F16 on C15 equatorial; C5 on C18 equatorial", "relative_energy_kcal_per_mol": 0.00}
{"conformer": "2", "shape": "C1-O2-C3-O4 -6°; O2-C3-C5-C6 148°", "relative_energy_kcal_per_mol": 0.98}
{"conformer": "3", "shape": "C1-O2-C3-O4 1°; O2-C3-C5-C6 -3°; C3 on C5 axial; C9 on C8 equatorial; C11 on C12 axial; C13 on C12 equatorial; S17 on C18 equatorial; C11 on C12 axial; C8 on C12 equatorial; F16 on C15 equatorial; C5 on C18 equatorial", "relative_energy_kcal_per_mol": 1.79}
{"conformer": "4", "shape": "C1-O2-C3-O4 0°; O2-C3-C5-C6 69°; C3 on C5 axial; C9 on C8 equatorial; C11 on C12 axial; C13 on C12 equatorial; S17 on C18 equatorial; C11 on C12 axial; C8 on C12 equatorial; F16 on C15 equatorial; C5 on C18 equatorial", "relative_energy_kcal_per_mol": 2.14}

## COC(=O)[C@H]1CC[C@@H]2CCCCC[C@H]2C[C@H]1C(F)(F)F

{"conformer": "1", "shape": "C1-O2-C3-O4 -1°; O2-C3-C5-C6 108°; C15-C16-C17-F18 62°", "relative_energy_kcal_per_mol": 0.00}
{"conformer": "2", "shape": "C1-O2-C3-O4 -6°; O2-C3-C5-C6 162°; C15-C16-C17-F18 69°", "relative_energy_kcal_per_mol": 0.33}
{"conformer": "3", "shape": "C1-O2-C3-O4 4°; O2-C3-C5-C6 -30°; C15-C16-C17-F18 -170°", "relative_energy_kcal_per_mol": 1.29}
{"conformer": "4", "shape": "C1-O2-C3-O4 0°; O2-C3-C5-C6 89°; C15-C16-C17-F18 -176°", "relative_energy_kcal_per_mol": 1.56}

## COC(=O)[C@H]1CC[C@H]2CCCc3cnncc3[C@@H]2CC1

{"conformer": "1", "shape": "C1-O2-C3-O4 -1°; O2-C3-C5-C6 160°", "relative_energy_kcal_per_mol": 0.00}
{"conformer": "2", "shape": "C1-O2-C3-O4 -1°; O2-C3-C5-C6 148°", "relative_energy_kcal_per_mol": 2.95}
{"conformer": "3", "shape": "C1-O2-C3-O4 -1°; O2-C3-C5-C6 158°", "relative_energy_kcal_per_mol": 2.97}
{"conformer": "4", "shape": "C1-O2-C3-O4 0°; O2-C3-C5-C6 -62°", "relative_energy_kcal_per_mol": 3.64}
{"conformer": "5", "shape": "C1-O2-C3-O4 0°; O2-C3-C5-C6 -71°", "relative_energy_kcal_per_mol": 3.98}